Reaction enthalpies from bond strengths, computed (isolated molecules, 298.15 K, bond dissociation enthalpies in kJ/mol, from a machine-learned potential, ±2 kJ/mol)

C=C(C)C1OC1C + CCl → CC1OC1C + C=C(C)Cl: ΔH -8.0 kJ/mol
  broken: C-C in C=C(C)C1OC1C 439.3, C-Cl in CCl 349.7
  formed: C-C in CC1OC1C 403.7, C-Cl in C=C(C)Cl 393.3

NC(=S)NOC(F)(F)F + CCl → COC(F)(F)F + NC(=S)NCl: ΔH -36.7 kJ/mol
  broken: O-N in NC(=S)NOC(F)(F)F 235.6, C-Cl in CCl 349.7
  formed: O-C in COC(F)(F)F 406.9, N-Cl in NC(=S)NCl 215.1

C=C(C)CC(=O)C=[N+]=[N-] + Cl → C=C(C)C(Cl)C(=O)C=[N+]=[N-] + [H][H]: ΔH 77.9 kJ/mol
  broken: C-H in C=C(C)CC(=O)C=[N+]=[N-] 351.5, Cl-H in Cl 431.1
  formed: C-Cl in C=C(C)C(Cl)C(=O)C=[N+]=[N-] 269.3, H-H in [H][H] 435.4

CC#CNC(C)=O + Br → CC(=O)Br + CC#CN: ΔH 45.1 kJ/mol
  broken: C-N in CC#CNC(C)=O 326.6, Br-H in Br 364.7
  formed: C-Br in CC(=O)Br 290.0, N-H in CC#CN 356.2